Isomers (computed, gas phase, 298.15 K):

**C10H17NO3 (±1 kJ/mol)**

isomer,relative enthalpy (kJ/mol)
CC(=O)O[C@@H]1C[C@@H](N(C)C)CCC1=O,3.5
CC(=O)O[C@@H]1C[C@H](N(C)C)CCC1=O,0.0

**C10H11F3N2O2 (±3 kJ/mol)**

isomer,relative enthalpy (kJ/mol)
NC[C@@H](CC(F)(F)F)c1ccc([N+](=O)[O-])cc1,300.5
N[C@@H](OC(F)(F)F)C(=O)NCc1ccccc1,21.6
O=C(NCCO)Nc1ccc(C(F)(F)F)cc1,3.4
N[C@@H](O)C(=O)NCc1ccc(C(F)(F)F)cc1,0.0

**C8HClF3N7O5 (±1.4 kJ/mol)**

isomer,relative enthalpy (kJ/mol)
N#CN1[C@@](O)(C#N)[C@@]1(/C(=N/c1nonc1Cl)OC(F)(F)F)[N+](=O)[O-],30.0
N#CN1[C@@](/C(=N/c2nonc2Cl)OC(F)(F)F)([N+](=O)[O-])[C@]1(O)C#N,24.4
N#CN1[C@@](O)(C#N)[C@@]1(/C(=N\c1nonc1Cl)OC(F)(F)F)[N+](=O)[O-],10.8
N#CN1[C@@](/C(=N\c2nonc2Cl)OC(F)(F)F)([N+](=O)[O-])[C@]1(O)C#N,0.0

**C16H20O (±1.1 kJ/mol)**

isomer,relative enthalpy (kJ/mol)
C1=C[C@@H](C2CCC2)[C@@H](Oc2ccccc2)CC1,2.8
C1=C[C@@H](C2CCC2)[C@H](Oc2ccccc2)CC1,0.0

**C11H20N2O3S3 (±1.2 kJ/mol)**

isomer,relative enthalpy (kJ/mol)
O=S(=O)(N[C@@H]1CS[C@@H]2NCOC[C@@H]2C1)[C@H]1CCCS1,20.5
O=S(=O)(N[C@@H]1CS[C@H]2NCOC[C@@H]2C1)[C@H]1CCCS1,9.1
O=S(=O)(N[C@@H]1CS[C@@H]2NCOC[C@H]2C1)[C@@H]1CCCS1,3.0
O=S(=O)(N[C@@H]1CS[C@@H]2NCOC[C@H]2C1)[C@H]1CCCS1,0.0

**C4H8BFO3 (±1.7 kJ/mol)**

isomer,relative enthalpy (kJ/mol)
OB(O)[C@@H](F)C[C@@H]1CO1,136.2
OB(O)CO/C=C/CF,115.5
O=CC[C@@H](F)CB(O)O,30.4
O=C(CCF)CB(O)O,0.0

**C9H9BrN2 (±2 kJ/mol)**

isomer,relative enthalpy (kJ/mol)
NCc1c[nH]c2cc(Br)ccc12,17.4
NCc1cc2cccc(Br)c2[nH]1,0.0

**C15H24N4O2 (±1.3 kJ/mol)**

isomer,relative enthalpy (kJ/mol)
COc1nnncc1[C@@H](O)[C@]12CCCCC[C@@H]1NCCC2,18.7
COc1nnncc1[C@@H](O)[C@]12CCCCC[C@H]1NCCC2,15.0
COc1nnncc1[C@@H](O)[C@@]12CCCCC[C@@H]1NCCC2,9.5
COc1nnncc1[C@@H](O)[C@@]12CCCCC[C@H]1NCCC2,0.0